Relaxed molecules: calculated positions (Å); atoms in the order of the SMILES, hydrogens last

CNC(=O)NCl

atom x y z
C1 -1.68 -0.14 -0.03
N2 -0.31 0.12 -0.38
C3 0.67 -0.07 0.52
O4 0.52 -0.56 1.62
N5 1.96 0.39 0.16
Cl6 2.37 0.46 -1.51
H7 -2.25 -0.33 -0.93
H8 -1.72 -1.02 0.61
H9 -2.13 0.69 0.51
H10 -0.09 0.61 -1.23
H11 2.66 -0.15 0.65

COC(=O)[C@](N)(C#N)Cc1cccs1

atom x y z
C1 0.02 -0.59 3.20
O2 -0.37 0.28 2.13
C3 0.62 0.60 1.29
O4 1.76 0.24 1.39
C5 0.12 1.52 0.15
N6 1.16 1.82 -0.81
C7 -0.35 2.77 0.76
N8 -0.72 3.76 1.24
C9 -1.08 0.85 -0.57
C10 -0.71 -0.47 -1.18
C11 -0.22 -0.70 -2.43
C12 0.07 -2.07 -2.67
C13 -0.22 -2.86 -1.60
S14 -0.83 -1.94 -0.29
H15 -0.87 -0.73 3.79
H16 0.80 -0.11 3.79
H17 0.39 -1.53 2.80
H18 1.48 0.95 -1.21
H19 1.95 2.23 -0.34
H20 -1.89 0.74 0.14
H21 -1.39 1.54 -1.35
H22 -0.07 0.09 -3.15
H23 0.46 -2.46 -3.60
H24 -0.11 -3.93 -1.50